## Calculated geometry (isolated molecules, Å, at the energy minimum)

### O=S(=O)(N[C@@H]1C[C@H](Cl)CO1)[C@@H]1CCN[C@@H]2CCCN[C@@H]2C1, C13H24ClN3O3S

Rotational constants (GHz): 0.494, 0.127, 0.110

45
O=S(=O)(N[C@@H]1C[C@H](Cl)CO1)[C@@H]1CCN[C@@H]2CCCN[C@@H]2C1 C13H24ClN3O3S
O 2.366 1.077 -2.011
S 1.076 1.633 -1.750
O 0.884 3.040 -1.602
N 0.127 1.194 -3.019
C 0.101 -0.167 -3.473
C -0.528 -0.275 -4.864
C -1.347 -1.549 -4.764
Cl -2.692 -1.618 -5.920
C -1.820 -1.487 -3.323
O -0.673 -1.033 -2.619
C 0.423 0.814 -0.299
C -1.024 1.236 -0.055
C -1.768 0.350 0.949
N -1.142 0.121 2.239
C 0.077 -0.680 2.177
C 0.205 -1.582 3.407
C 0.519 -0.779 4.662
C 1.758 0.069 4.431
N 1.529 0.921 3.268
C 1.350 0.160 2.033
C 1.345 1.165 0.873
H -0.742 1.707 -3.057
H 1.127 -0.526 -3.440
H -1.198 0.568 -5.039
H 0.219 -0.290 -5.652
H -0.739 -2.434 -4.931
H -2.116 -2.449 -2.916
H -2.654 -0.782 -3.235
H 0.485 -0.246 -0.556
H -1.589 1.203 -0.990
H -1.021 2.273 0.286
H -2.751 0.791 1.120
H -1.938 -0.629 0.495
H -0.946 0.993 2.716
H -0.009 -1.330 1.303
H -0.720 -2.145 3.524
H 1.014 -2.298 3.231
H -0.322 -0.125 4.901
H 0.672 -1.445 5.512
H 2.626 -0.592 4.288
H 1.960 0.706 5.290
H 2.295 1.574 3.155
H 2.181 -0.548 1.880
H 2.369 1.278 0.515
H 1.031 2.136 1.260

### NC[C@@]12C[C@@H](CO)C[C@H](S(N)(=O)=O)[C@]1(NN)Cc1ncncc12, C13H22N6O3S

Rotational constants (GHz): 0.358, 0.215, 0.173

45
NC[C@@]12C[C@@H](CO)C[C@H](S(N)(=O)=O)[C@]1(NN)Cc1ncncc12 C13H22N6O3S
N 0.366 -1.834 1.948
C -0.666 -1.963 0.921
C -0.838 -0.706 0.055
C -1.619 0.428 0.774
C -0.848 1.451 1.604
C -0.443 1.016 3.007
O 0.044 2.116 3.768
C 0.327 1.977 0.793
C 1.226 0.850 0.288
S 2.622 1.630 -0.541
N 3.391 2.372 0.704
O 2.126 2.640 -1.422
O 3.513 0.616 -1.031
C 0.513 -0.196 -0.602
N 1.447 -1.329 -0.723
N 1.009 -2.289 -1.691
C 0.075 0.362 -1.984
C -1.154 -0.427 -2.309
N -1.701 -0.539 -3.510
C -2.796 -1.314 -3.546
N -3.369 -1.956 -2.533
C -2.790 -1.813 -1.328
C -1.657 -1.046 -1.170
H 0.242 -2.548 2.652
H 1.261 -1.995 1.502
H -1.621 -2.144 1.420
H -0.490 -2.807 0.251
H -2.406 -0.040 1.371
H -2.135 1.000 -0.002
H -1.534 2.294 1.748
H 0.351 0.278 2.986
H -1.302 0.551 3.504
H -0.679 2.731 3.903
H -0.040 2.548 -0.061
H 0.917 2.653 1.411
H 1.679 0.323 1.130
H 3.376 3.376 0.611
H 4.317 1.995 0.842
H 2.352 -0.959 -0.989
H 1.343 -2.048 -2.619
H 1.429 -3.173 -1.440
H 0.854 0.268 -2.741
H -0.171 1.424 -1.926
H -3.264 -1.432 -4.515
H -3.257 -2.343 -0.507

### NC[C@@]12C[C@H](CO)C[C@@H](S(N)(=O)=O)[C@@]1(NN)Cc1ncncc12, C13H22N6O3S

Rotational constants (GHz): 0.364, 0.207, 0.177

45
NC[C@@]12C[C@H](CO)C[C@@H](S(N)(=O)=O)[C@@]1(NN)Cc1ncncc12 C13H22N6O3S
N -1.426 2.495 1.264
C -0.969 1.710 0.114
C 0.125 0.715 0.575
C -0.459 -0.248 1.603
C -1.507 -1.154 0.938
C -2.020 -2.151 1.959
O -3.073 -2.902 1.370
C -0.970 -1.902 -0.289
C -0.223 -1.033 -1.317
S -1.351 -0.376 -2.544
N -1.609 -1.724 -3.457
O -2.622 -0.063 -1.964
O -0.653 0.592 -3.334
C 0.755 -0.086 -0.604
N 1.709 -1.048 0.018
N 2.549 -1.654 -0.965
C 1.566 0.986 -1.362
C 2.100 1.776 -0.193
N 3.184 2.539 -0.204
C 3.457 3.124 0.974
N 2.777 3.021 2.111
C 1.680 2.245 2.092
C 1.306 1.580 0.943
H -2.238 2.065 1.685
H -1.717 3.414 0.963
H -1.785 1.190 -0.380
H -0.541 2.396 -0.616
H 0.331 -0.861 2.039
H -0.918 0.316 2.417
H -2.361 -0.550 0.626
H -2.377 -1.615 2.844
H -1.200 -2.810 2.266
H -3.395 -3.531 2.016
H -1.792 -2.427 -0.774
H -0.263 -2.658 0.052
H 0.403 -1.680 -1.935
H -2.599 -1.861 -3.601
H -1.091 -1.690 -4.323
H 2.270 -0.546 0.697
H 2.805 -2.567 -0.617
H 3.402 -1.125 -1.105
H 0.941 1.610 -1.998
H 2.346 0.568 -1.992
H 4.339 3.750 0.998
H 1.115 2.171 3.011